## Computed electron affinities of radicals (gas phase, 298.15 K, ±0.6 kcal/mol)

{"radical": "CSc1cccc(C(=O)[N]CS)c1", "anion": "CSc1cccc(C(=O)[N-]CS)c1", "electron_affinity_kcal_per_mol": 76.8}
{"radical": "CSc1cccc(C(=O)NC[S])c1", "anion": "CSc1cccc(C(=O)NC[S-])c1", "electron_affinity_kcal_per_mol": 61.2}
{"radical": "CSc1cccc(C(=O)[N]C[N+](=O)[O-])c1", "anion": "CSc1cccc(C(=O)[N-]C[N+](=O)[O-])c1", "electron_affinity_kcal_per_mol": 86.8}
{"radical": "Cc1cccc(C(=O)[N]CC#N)c1", "anion": "Cc1cccc(C(=O)[N-]CC#N)c1", "electron_affinity_kcal_per_mol": 82.4}
{"radical": "Cc1cccc(C(=O)N[CH]C#N)c1", "anion": "Cc1cccc(C(=O)N[CH-]C#N)c1", "electron_affinity_kcal_per_mol": 38.9}